## Computed enthalpies of homolysis (gas phase, 298.15 K, ±0.5 kcal/mol)

### NCC=NC[N+](=O)[O-]

bond  radicals formed                                enthalpy of homolysis (kcal/mol)
N-H   [NH]CC=NC[N+](=O)[O-] + [H] (hydrogen atom)    101.1
C-H   NC[C]=NC[N+](=O)[O-] + [H] (hydrogen atom)     97.8
C-H   NCC=N[CH][N+](=O)[O-] + [H] (hydrogen atom)    86.7
C-C   [CH2]N + [CH]=NC[N+](=O)[O-]                   85.7
C-H   N[CH]C=NC[N+](=O)[O-] + [H] (hydrogen atom)    77.9
C-N   [NH2] (amino radical) + [CH2]C=NC[N+](=O)[O-]  75.7
C-N   [N]=CCN + [CH2][N+](=O)[O-]                    74.0
C-N   [CH2]N=CCN + O=[N+][O-]                        48.4

### N#CCS(N)(=O)=O

bond  radicals formed                          enthalpy of homolysis (kcal/mol)
C-C   [C]#N + [CH2]S(N)(=O)=O                  117.5
N-H   N#CCS([NH])(=O)=O + [H] (hydrogen atom)  108.2
C-H   N#C[CH]S(N)(=O)=O + [H] (hydrogen atom)  96.7
N-S   N#CC[S](=O)=O + [NH2] (amino radical)    80.4
C-S   [CH2]C#N + N[S](=O)=O                    62.5

### C1Cc2onnc2CN1

bond  radicals formed                         enthalpy of homolysis (kcal/mol)
N-H   C1Cc2onnc2C[N]1 + [H] (hydrogen atom)   96.8
C-H   [CH]1Cc2onnc2CN1 + [H] (hydrogen atom)  92.6
C-H   [CH]1CNCc2nnoc21 + [H] (hydrogen atom)  88.0
C-H   [CH]1NCCc2onnc21 + [H] (hydrogen atom)  83.8

### C=CC(=O)OC[N+](=O)[O-]

bond  radicals formed                                  enthalpy of homolysis (kcal/mol)
C-H   [CH]=CC(=O)OC[N+](=O)[O-] + [H] (hydrogen atom)  112.7
C-H   C=[C]C(=O)OC[N+](=O)[O-] + [H] (hydrogen atom)   112.5
C-C   [CH]=C (vinyl radical) + O=[C]OC[N+](=O)[O-]     108.3
C-O   C=C[C]=O + [O]C[N+](=O)[O-]                      98.5
C-H   C=CC(=O)O[CH][N+](=O)[O-] + [H] (hydrogen atom)  97.4
C-O   C=CC([O])=O + [CH2][N+](=O)[O-]                  87.7
C-N   [CH2]OC(=O)C=C + O=[N+][O-]                      58.2

### CC1CSCS1

bond  radicals formed                      enthalpy of homolysis (kcal/mol)
C-H   [CH2]C1CSCS1 + [H] (hydrogen atom)   100.4
C-H   CC1[CH]SCS1 + [H] (hydrogen atom)    91.5
C-H   C[C]1CSCS1 + [H] (hydrogen atom)     91.2
C-H   CC1CS[CH]S1 + [H] (hydrogen atom)    86.4
C-C   [CH3] (methyl radical) + [CH]1CSCS1  81.7

### CN(C)C1COC1=O

bond  radicals formed                          enthalpy of homolysis (kcal/mol)
C-H   CN(C)C1[CH]OC1=O + [H] (hydrogen atom)   100.9
C-H   [CH2]N(C)C1COC1=O + [H] (hydrogen atom)  93.4
C-H   CN(C)[C]1COC1=O + [H] (hydrogen atom)    84.1
C-N   C[N]C + O=C1[CH]CO1                      79.1
C-N   [CH3] (methyl radical) + C[N]C1COC1=O    77.6

### C#CCCCCS

bond  radicals formed                        enthalpy of homolysis (kcal/mol)
C-H   [C]#CCCCCS + [H] (hydrogen atom)       133.0
C-C   [C]#C + [CH2]CCCS                      125.3
C-H   C#CC[CH]CCS + [H] (hydrogen atom)      99.8
C-H   C#CCC[CH]CS + [H] (hydrogen atom)      98.0
C-H   C#CCCC[CH]S + [H] (hydrogen atom)      92.9
C-C   C#CC[CH2] + [CH2]CS                    89.4
C-H   C#C[CH]CCCS + [H] (hydrogen atom)      88.4
S-H   C#CCCCC[S] + [H] (hydrogen atom)       86.9
C-C   C#CCC[CH2] + [CH2]S                    83.5
C-C   C#C[CH2] + [CH2]CCS                    78.6
C-S   C#CCCC[CH2] + [SH] (sulfanyl radical)  74.8

### O=C1CCC(F)CC1O

bond  radicals formed                             enthalpy of homolysis (kcal/mol)
C-F   O=C1CC[CH]CC1O + [F] (fluorine atom)        114.6
O-H   [O]C1CC(F)CCC1=O + [H] (hydrogen atom)      112.2
C-H   O=C1CCC(F)[CH]C1O + [H] (hydrogen atom)     100.8
C-H   O=C1C[CH]C(F)CC1O + [H] (hydrogen atom)     100.2
C-H   O=C1CC[C](F)CC1O + [H] (hydrogen atom)      99.5
C-H   O=C1[CH]CC(F)CC1O + [H] (hydrogen atom)     93.3
C-O   O=C1[CH]CC(F)CC1 + [OH] (hydroxyl radical)  90.0
C-H   O=C1CCC(F)C[C]1O + [H] (hydrogen atom)      78.7